Heats of reaction (calculated, gas phase, 298.15 K, from a machine-learned potential, ±0.7 kcal/mol)

reaction	reaction enthalpy (kcal/mol)
Oc1ccc(Cl)nn1 + ClCl (chlorine) ⇌ Oc1nnc(Cl)cc1Cl + Cl (hydrogen chloride)	-26.1
Oc1ccc(Cl)nn1 + O[N+](=O)[O-] (nitric acid) ⇌ O=[N+]([O-])c1cc(Cl)nnc1O + O (water)	-21.5
Oc1ccc(Cl)nn1 + O[N+](=O)[O-] (nitric acid) ⇌ O=[N+]([O-])c1cc(O)nnc1Cl + O (water)	-19.1
Oc1ccc(Cl)nn1 + ClCl (chlorine) ⇌ Oc1cc(Cl)c(Cl)nn1 + Cl (hydrogen chloride)	-26.3
Sc1ccc(Br)nn1 + O[N+](=O)[O-] (nitric acid) ⇌ O=[N+]([O-])c1cc(Br)nnc1S + O (water)	-22.9
Sc1ccc(Br)nn1 + O[N+](=O)[O-] (nitric acid) ⇌ O=[N+]([O-])c1cc(S)nnc1Br + O (water)	-19.2
Sc1ccc(Br)nn1 + Cl (hydrogen chloride) ⇌ Sc1ccc(Cl)nn1 + Br (hydrogen bromide)	0.7
Sc1ccc(Br)nn1 + ClCl (chlorine) ⇌ Sc1cc(Cl)c(Br)nn1 + Cl (hydrogen chloride)	-26.4
Sc1ccc(C2CC2)nn1 + ClCl (chlorine) ⇌ Sc1cc(Cl)c(C2CC2)nn1 + Cl (hydrogen chloride)	-28.0
Sc1ccc(C2CC2)nn1 + [H][H] (hydrogen) ⇌ CCCc1ccc(S)nn1	-34.6
Sc1ccc(C2CC2)nn1 + ClCl (chlorine) ⇌ Sc1ccc(C2CC2Cl)nn1 + Cl (hydrogen chloride)	-28.1
Sc1ccc(C2CC2)nn1 + ClCl (chlorine) ⇌ Sc1nnc(C2CC2)cc1Cl + Cl (hydrogen chloride)	-27.1